## Calculated conformers (gas phase, atoms numbered as in the SMILES, hydrogens last, from a machine-learned potential, ±0.1 kcal/mol)

### C[C@H](Oc1nncc(N(/C=N\O)OC(C)(C)C)n1)B(O)O

conformer: shape, ΔE (kcal/mol)
- 1: C1-C2-O3-C4 80°; C2-O3-C4-N5 -1°; C7-C8-N9-C10 160°; C8-N9-C10-N11 79°; C10-N11-O12-H28 -178°, 0.00
- 2: C1-C2-O3-C4 -86°; C2-O3-C4-N5 -2°; C7-C8-N9-C10 -3°; C8-N9-C10-N11 -138°; C10-N11-O12-H28 177°, 3.71

### CO/C=N/OC(=O)COc1ccccc1

- 1: C1-O2-C3-N4 0°; C3-N4-O5-C6 -162°; N4-O5-C6-O7 1°; O5-C6-C8-O9 -20°; C6-C8-O9-C10 -69°, 0.00
- 2: C1-O2-C3-N4 -1°; C3-N4-O5-C6 -146°; N4-O5-C6-O7 2°; O5-C6-C8-O9 -22°; C6-C8-O9-C10 -67°, 0.01
- 3: C1-O2-C3-N4 0°; C3-N4-O5-C6 -174°; N4-O5-C6-O7 -1°; O5-C6-C8-O9 -21°; C6-C8-O9-C10 -70°, 0.05
- 4: C1-O2-C3-N4 0°; C3-N4-O5-C6 -180°; N4-O5-C6-O7 -2°; O5-C6-C8-O9 -21°; C6-C8-O9-C10 -70°, 0.08
- 5: C1-O2-C3-N4 0°; C3-N4-O5-C6 -175°; N4-O5-C6-O7 -1°; O5-C6-C8-O9 173°; C6-C8-O9-C10 -75°, 0.83

### CCCCS(C)(=O)=O

- 1: C1-C2-C3-C4 -180°; C2-C3-C4-S5 -180°; C3-C4-S5-C6 -180°, 0.00
- 2: C1-C2-C3-C4 180°; C2-C3-C4-S5 175°; C3-C4-S5-C6 65°, 0.13
- 3: C1-C2-C3-C4 63°; C2-C3-C4-S5 171°; C3-C4-S5-C6 66°, 0.57
- 4: C1-C2-C3-C4 64°; C2-C3-C4-S5 -178°; C3-C4-S5-C6 -67°, 0.67
- 5: C1-C2-C3-C4 -175°; C2-C3-C4-S5 -72°; C3-C4-S5-C6 -170°, 0.69

### COc1ccc([C@H](N[C@H]2CO2)C(=O)O)cc1

- 1: C1-O2-C3-C4 180°; C5-C6-C7-N8 54°; C6-C7-N8-C9 172°; C7-N8-C9-C10 -141°; C6-C7-C12-O13 105°, 0.00
- 2: C1-O2-C3-C4 -179°; C5-C6-C7-N8 59°; C6-C7-N8-C9 49°; C7-N8-C9-C10 -157°; C6-C7-C12-O13 96°, 0.12
- 3: C1-O2-C3-C4 0°; C5-C6-C7-N8 60°; C6-C7-N8-C9 50°; C7-N8-C9-C10 -157°; C6-C7-C12-O13 96°, 0.16
- 4: C1-O2-C3-C4 -179°; C5-C6-C7-N8 -79°; C6-C7-N8-C9 146°; C7-N8-C9-C10 -145°; C6-C7-C12-O13 -77°; hydrogen bond O14-H···N8 1.94 Å, 0.25
- 5: C1-O2-C3-C4 0°; C5-C6-C7-N8 -88°; C6-C7-N8-C9 148°; C7-N8-C9-C10 -144°; C6-C7-C12-O13 -77°; hydrogen bond O14-H···N8 1.95 Å, 0.38

### c1ccc(O[C@H]2C[C@H]3CC[C@H]4NCC[C@@]34C2)cc1

- 1: C3-C4-O5-C6 2°; C4-O5-C6-C7 168°, 0.00
- 2: C3-C4-O5-C6 -178°; C4-O5-C6-C7 167°, 0.04
- 3: C3-C4-O5-C6 -178°; C4-O5-C6-C7 71°, 0.24
- 4: C3-C4-O5-C6 -176°; C4-O5-C6-C7 70°, 0.66
- 5: C3-C4-O5-C6 -177°; C4-O5-C6-C7 71°, 1.10

### C#CC[C@](O)(OC)c1ccc(N)cc1

- 1: C2-C3-C4-O5 52°; C3-C4-O5-H18 -48°; C3-C4-O6-C7 176°; C3-C4-C8-C9 74°; C10-C11-N12-H24 -157°, 0.00
- 2: C2-C3-C4-O5 174°; C3-C4-O5-H18 172°; C3-C4-O6-C7 52°; C3-C4-C8-C9 -78°; C10-C11-N12-H24 156°, 1.62
- 3: C2-C3-C4-O5 -58°; C3-C4-O5-H18 -49°; C3-C4-O6-C7 179°; C3-C4-C8-C9 -106°; C10-C11-N12-H24 -156°, 1.73
- 4: C2-C3-C4-O5 -66°; C3-C4-O5-H18 158°; C3-C4-O6-C7 169°; C3-C4-C8-C9 -91°; C10-C11-N12-H24 -157°, 2.85
- 5: C2-C3-C4-O5 -67°; C3-C4-O5-H18 172°; C3-C4-O6-C7 57°; C3-C4-C8-C9 -88°; C10-C11-N12-H24 -26°, 3.19